Conformers, computed (isolated molecules, atoms numbered as in the SMILES, hydrogens last, from a machine-learned potential, ±0.1 kcal/mol)

**C#CC(C)(C)CF**

conformer: shape; ΔE (kcal/mol)
1: C2-C3-C6-F7 -180°; 0.00
2: C2-C3-C6-F7 64°; 0.94

**C#CC(C)(C)CN(C)C**

conformer: shape | ΔE (kcal/mol)
1: C2-C3-C6-N7 -80°; C3-C6-N7-C8 -167° | 0.00
2: C2-C3-C6-N7 -179°; C3-C6-N7-C8 -119° | 0.03
3: C2-C3-C6-N7 -71°; C3-C6-N7-C8 85° | 0.18
4: C2-C3-C6-N7 73°; C3-C6-N7-C8 -58° | 2.87
5: C2-C3-C6-N7 -168°; C3-C6-N7-C8 -61° | 4.10

**C#CC(C)(C)CNC(C)=O**

1: C2-C3-C6-N7 -58°; C3-C6-N7-C8 -105°; C6-N7-C8-C9 177° | 0.00
2: C2-C3-C6-N7 58°; C3-C6-N7-C8 102°; C6-N7-C8-C9 -174° | 0.02
3: C2-C3-C6-N7 179°; C3-C6-N7-C8 101°; C6-N7-C8-C9 178° | 1.59
4: C2-C3-C6-N7 -57°; C3-C6-N7-C8 108°; C6-N7-C8-C9 -173° | 2.47
5: C2-C3-C6-N7 57°; C3-C6-N7-C8 108°; C6-N7-C8-C9 8° | 3.32